## Bond lengths and angles, calculated (gas phase, atoms numbered as in the SMILES, hydrogens last)

### CC(C)[C@H](O)CC(N)=O

bond,length (Å)
C1-C2,1.524
C2-C3,1.525
C2-C4,1.524
C4-O5,1.414
C4-C6,1.526
C6-C7,1.515
C7-N8,1.355
C7=O9,1.222

angle,value (degrees)
C1-C2-C3,110.2
C1-C2-C4,109.9
C3-C2-C4,112.2
C2-C4-O5,107.5
C2-C4-C6,112.9
O5-C4-C6,109.9
C4-C6-C7,112.4
C6-C7-N8,115.3
C6-C7-O9,123.3
N8-C7-O9,121.4

### CC(C)[C@H](O)CCCO

bond,length (Å)
C1-C2,1.525
C2-C3,1.524
C2-C4,1.523
C4-O5,1.438
C4-C6,1.527
C6-C7,1.530
C7-C8,1.523
C8-O9,1.412

angle,value (degrees)
C1-C2-C3,110.2
C1-C2-C4,110.7
C3-C2-C4,110.5
C2-C4-O5,106.9
C2-C4-C6,115.1
O5-C4-C6,111.1
C4-C6-C7,118.0
C6-C7-C8,116.3
C7-C8-O9,114.3

### CC(C)[C@H](O)CN(C)C

bond,length (Å)
C1-C2,1.525
C2-C3,1.523
C2-C4,1.523
C4-O5,1.416
C4-C6,1.525
C6-N7,1.459
N7-C8,1.455
N7-C9,1.453

angle,value (degrees)
C1-C2-C3,110.5
C1-C2-C4,111.5
C3-C2-C4,110.1
C2-C4-O5,108.8
C2-C4-C6,112.8
O5-C4-C6,108.6
C4-C6-N7,110.7
C6-N7-C8,111.3
C6-N7-C9,110.8
C8-N7-C9,110.1

### CC(C)C[C@H](O)C(F)(F)F

bond,length (Å)
C1-C2,1.524
C2-C3,1.523
C2-C4,1.528
C4-C5,1.515
C5-O6,1.409
C5-C7,1.520
C7-F8,1.337
C7-F9,1.331
C7-F10,1.345

angle,value (degrees)
C1-C2-C3,110.5
C1-C2-C4,112.1
C3-C2-C4,109.2
C2-C4-C5,113.7
C4-C5-O6,108.5
C4-C5-C7,111.4
O6-C5-C7,109.7
C5-C7-F8,111.0
C5-C7-F9,113.1
C5-C7-F10,110.2
F8-C7-F9,107.8
F8-C7-F10,107.3
F9-C7-F10,107.1

### CC(C)C[C@H](O)C(F)F

bond,length (Å)
C1-C2,1.523
C2-C3,1.524
C2-C4,1.527
C4-C5,1.514
C5-O6,1.415
C5-C7,1.512
C7-F8,1.365
C7-F9,1.356

angle,value (degrees)
C1-C2-C3,110.4
C1-C2-C4,109.4
C3-C2-C4,112.0
C2-C4-C5,114.1
C4-C5-O6,108.3
C4-C5-C7,111.1
O6-C5-C7,108.8
C5-C7-F8,109.1
C5-C7-F9,110.3
F8-C7-F9,107.0

### CC(C)C[C@H](O)F

bond,length (Å)
C1-C2,1.525
C2-C3,1.523
C2-C4,1.526
C4-C5,1.505
C5-O6,1.382
C5-F7,1.391

angle,value (degrees)
C1-C2-C3,110.2
C1-C2-C4,112.0
C3-C2-C4,109.5
C2-C4-C5,114.5
C4-C5-O6,109.1
C4-C5-F7,108.6
O6-C5-F7,109.2